Calculated positions (Å), relaxed molecules. Atoms in the order of the SMILES, hydrogens last

{"atoms": ["C", "C", "C", "C", "C", "O", "C", "O", "C", "C", "C", "C", "N", "C", "C", "H", "H", "H", "H", "H", "H", "H", "H", "H", "H", "H", "H", "H", "H", "H"],
 "positions": [[0.307, -2.812, 2.279], [0.483, -1.303, 2.06], [1.53, -0.758, 3.023], [-0.854, -0.588, 2.265], [0.97, -1.089, 0.633], [2.138, -0.96, 0.338], [-0.066, -1.104, -0.495], [-0.718, -2.121, -0.662], [-0.213, 0.098, -1.332], [-1.189, 0.101, -2.335], [-1.39, 1.217, -3.121], [-0.614, 2.369, -2.927], [-0.85, 3.505, -3.68], [0.36, 2.37, -1.924], [0.557, 1.248, -1.137], [-0.035, -2.984, 3.301], [-0.421, -3.229, 1.587], [1.256, -3.33, 2.143], [1.206, -0.938, 4.049], [1.666, 0.316, 2.889], [2.492, -1.24, 2.868], [-0.766, 0.482, 2.069], [-1.632, -0.996, 1.621], [-1.174, -0.713, 3.299], [-1.783, -0.79, -2.478], [-2.152, 1.212, -3.89], [-0.093, 4.164, -3.729], [-1.303, 3.358, -4.565], [0.963, 3.255, -1.767], [1.328, 1.262, -0.381]]}

Bonds of each atom but hydrogen, with their lengths:
C1: C2 1.535, H16 1.091, H17 1.088, H18 1.090
C2: C1 1.535, C3 1.523, C4 1.530, C5 1.523
C3: C2 1.523, H19 1.091, H20 1.091, H21 1.087
C4: C2 1.530, H22 1.091, H23 1.089, H24 1.090
C5: C2 1.523, O6 1.212, C7 1.532
O6: C5 1.212
C7: C5 1.532, O8 1.220, C9 1.472
O8: C7 1.220
C9: C7 1.472, C10 1.399, C15 1.398
C10: C9 1.399, C11 1.380, H25 1.080
C11: C10 1.380, C12 1.402, H26 1.083
C12: C11 1.402, N13 1.383, C14 1.398
N13: C12 1.383, H27 1.005, H28 1.005
C14: C12 1.398, C15 1.385, H29 1.082
C15: C9 1.398, C14 1.385, H30 1.080

Double bonds: C5=O6, C7=O8
Aromatic bonds: C9:C10, C9:C15, C10:C11, C11:C12, C12:C14, C14:C15

SMILES: CC(C)(C)C(=O)C(=O)c1ccc(N)cc1


{"atoms": ["O", "B", "O", "C", "C", "C", "C", "C", "F", "C", "H", "H", "H", "H", "H", "H", "H", "H", "H", "H", "H", "H"],
 "positions": [[-1.073, 1.436, -1.868], [0.276, 1.242, -1.787], [1.061, 1.836, -2.731], [0.941, 0.375, -0.65], [0.726, 0.988, 0.756], [0.645, -0.214, 1.695], [-0.113, -1.276, 0.895], [-1.615, -1.176, 1.022], [-2.093, 0.03, 0.479], [0.36, -1.068, -0.558], [-1.556, 0.999, -1.161], [0.53, 2.341, -3.352], [2.013, 0.306, -0.833], [-0.207, 1.549, 0.801], [1.531, 1.672, 1.022], [0.169, 0.014, 2.65], [1.651, -0.581, 1.906], [0.134, -2.281, 1.248], [-1.938, -1.192, 2.062], [-2.109, -1.975, 0.47], [1.131, -1.794, -0.811], [-0.463, -1.232, -1.257]]}

Bonds of each atom but hydrogen, with their lengths:
O1: B2 1.365, H11 0.961
B2: O1 1.365, O3 1.364, C4 1.577
O3: B2 1.364, H12 0.961
C4: B2 1.577, C5 1.549, C10 1.558, H13 1.090
C5: C4 1.549, C6 1.527, H14 1.090, H15 1.089
C6: C5 1.527, C7 1.530, H16 1.091, H17 1.091
C7: C6 1.530, C8 1.511, C10 1.542, H18 1.093
C8: C7 1.511, F9 1.406, H19 1.089, H20 1.090
F9: C8 1.406
C10: C4 1.558, C7 1.542, H21 1.089, H22 1.092

SMILES: OB(O)[C@H]1CC[C@@H](CF)C1


{"atoms": ["C", "C", "O", "N", "C", "O", "Si", "S", "H", "H", "H", "H", "H", "H", "H", "H", "H"],
 "positions": [[-2.115, 1.385, 1.777], [-1.395, 0.873, 0.556], [-1.936, 0.219, -0.312], [-0.064, 1.206, 0.488], [0.773, 0.584, -0.486], [1.123, -0.73, -0.083], [1.051, -2.016, -1.089], [2.562, -1.986, -2.588], [-3.183, 1.32, 1.608], [-1.834, 2.412, 2.004], [-1.855, 0.762, 2.633], [0.37, 1.577, 1.314], [1.683, 1.169, -0.593], [0.229, 0.566, -1.429], [-0.198, -2.025, -1.862], [1.215, -3.182, -0.215], [3.573, -2.135, -1.721]]}

Bonds of each atom but hydrogen, with their lengths:
C1: C2 1.507, H9 1.083, H10 1.089, H11 1.090
C2: C1 1.507, O3 1.214, N4 1.374
O3: C2 1.214
N4: C2 1.374, C5 1.427, H12 1.004
C5: N4 1.427, O6 1.418, H13 1.087, H14 1.089
O6: C5 1.418, Si7 1.634
Si7: O6 1.634, S8 2.129, H15 1.469, H16 1.466
S8: Si7 2.129, H17 1.340

Double bond: C2=O3

SMILES: CC(=O)NCO[SiH2]S